Bond dissociation enthalpy by substituent, calculated (isolated molecules, 298.15 K, ±1.9 kJ/mol)

{"substituent": "trimethylsilyl", "molecule": "C[Si](C)(C)CPB(O)O", "product": "C[Si](C)(C)C[P]B(O)O + [H]", "bond_dissociation_enthalpy_kj_per_mol": 331}
{"substituent": "H", "molecule": "CPB(O)O", "product": "C[P]B(O)O + [H]", "bond_dissociation_enthalpy_kj_per_mol": 338}
{"substituent": "isopropenyl", "molecule": "C=C(C)CPB(O)O", "product": "C=C(C)C[P]B(O)O + [H]", "bond_dissociation_enthalpy_kj_per_mol": 341}
{"substituent": "4-cyanophenyl", "molecule": "N#Cc1ccc(CPB(O)O)cc1", "product": "N#Cc1ccc(C[P]B(O)O)cc1 + [H]", "bond_dissociation_enthalpy_kj_per_mol": 344}
{"substituent": "fluoromethyl", "molecule": "OB(O)PCCF", "product": "OB(O)[P]CCF + [H]", "bond_dissociation_enthalpy_kj_per_mol": 345}
{"substituent": "fluoro", "molecule": "OB(O)PCF", "product": "OB(O)[P]CF + [H]", "bond_dissociation_enthalpy_kj_per_mol": 348}